Calculated positions (Å), relaxed molecules. Atoms in no particular order

atom x y z
H1 2.15 -2.35 1.22
H2 0.37 -0.93 2.01
H3 -0.74 -1.85 1.05
H4 1.12 -3.20 0.32
N5 1.19 -2.66 1.17
C6 -0.99 2.55 -1.28
H7 -2.02 2.23 -1.39
C8 0.30 -1.52 1.10
O9 -0.13 1.40 -1.18
H10 -0.89 3.17 -0.40
C11 -0.39 0.62 -0.14
O12 -1.26 0.80 0.67
C13 0.55 -0.59 -0.07
O14 1.41 -0.77 -0.90
H15 -0.66 3.08 -2.17

SMILES: COC(=O)C(=O)CN


atom x y z
C1 -0.40 -1.41 -2.90
H2 1.81 -2.03 0.26
H3 -0.05 0.63 -2.67
C4 0.69 2.24 1.59
C5 1.20 1.46 0.56
H6 0.83 -3.93 -0.86
H7 1.26 3.08 1.98
F8 -0.67 4.03 3.22
F9 -2.44 2.80 3.26
C10 0.47 0.39 0.05
F11 -0.72 2.26 4.44
H12 2.00 -0.05 -1.33
H13 2.17 1.69 0.15
C14 -1.10 2.76 3.26
C15 -0.79 0.11 0.59
C16 0.66 -2.93 -1.23
Cl17 0.60 -3.75 -3.80
H18 -1.14 -3.33 -2.31
H19 -1.02 -1.28 -3.78
C20 1.20 -1.88 -0.62
C21 -1.31 0.88 1.62
C22 -0.19 -2.82 -2.45
H23 -1.36 -0.72 0.19
C24 1.02 -0.46 -1.08
H25 -2.28 0.67 2.02
C26 0.14 -0.36 -2.29
C27 -0.57 1.95 2.12

SMILES: FC(F)(F)c1ccc([C@H]2C=C[C@H](Cl)C=C2)cc1


atom x y z
H1 0.53 1.01 -1.25
H2 1.19 -1.31 -0.14
C3 0.69 1.34 1.49
H4 -0.15 2.00 1.68
C5 0.25 0.14 0.68
H6 1.47 1.89 0.97
H7 -1.06 1.30 -0.55
C8 -0.87 -0.60 -1.48
C9 -0.28 0.55 -0.69
H10 -0.20 -2.33 -2.13
H11 -1.29 -0.23 -2.42
O12 -0.82 -0.53 1.33
H13 1.10 1.00 2.45
O14 1.37 -0.70 0.59
H15 -0.45 -0.92 2.13
O16 0.18 -1.53 -1.76
H17 -1.65 -1.09 -0.90

SMILES: CC(O)(O)CCO


atom x y z
H1 1.47 1.28 6.47
H2 -1.06 -0.47 0.13
C3 1.00 1.23 3.28
C4 -0.30 -1.25 -4.92
H5 0.78 2.84 6.06
C6 -1.58 -1.35 -2.45
C7 1.32 1.98 5.65
H8 1.38 0.20 -1.59
H9 1.98 1.61 3.03
C10 0.39 -0.19 -1.39
H11 -0.44 0.96 4.78
C12 -2.20 -1.87 -3.57
C13 0.32 -0.73 -3.79
H14 1.30 -0.29 -3.87
C15 0.24 0.62 2.21
C16 -0.07 -0.10 -0.12
C17 -0.31 -0.77 -2.53
C18 0.55 1.35 4.54
H19 -3.18 -2.31 -3.48
H20 0.20 -1.21 -5.87
H21 -2.06 -2.23 -5.69
C22 -1.57 -1.82 -4.81
H23 -0.75 0.24 2.46
C24 0.69 0.50 0.95
H25 1.68 0.88 0.70
H26 2.29 2.33 5.31
H27 -2.09 -1.40 -1.49

SMILES: C/C=C/C=C/C=C/c1ccccc1


atom x y z
H1 -0.51 -1.56 -0.18
H2 -0.20 -0.07 2.47
H3 -0.35 0.59 -3.34
N4 -0.47 0.67 -2.35
C5 1.34 -0.06 0.92
H6 -0.10 1.43 0.23
H7 1.95 0.68 1.43
H8 0.37 -1.72 2.14
H9 -1.40 0.63 -1.96
C10 0.61 0.48 -1.55
C11 -0.65 -0.66 0.42
S12 -2.43 -0.40 0.47
C13 0.29 0.46 -0.08
H14 2.00 -0.78 0.43
O15 1.74 0.34 -1.99
C16 0.20 -0.73 1.71
H17 -2.39 0.71 1.21

SMILES: NC(=O)[C@@H]1CC[C@H]1S


atom x y z
H1 -2.61 -0.80 1.39
C2 2.30 0.41 -1.73
C3 0.10 1.58 -1.53
O4 2.86 0.91 -0.52
H5 -0.35 -1.58 1.08
H6 1.65 0.24 2.48
C7 -1.28 1.59 -1.42
C8 -1.95 0.38 -1.46
H9 -3.05 0.15 2.91
H10 0.74 0.66 1.03
O11 2.10 -0.88 0.81
C12 0.05 -1.14 1.98
N13 -3.41 0.37 -1.30
H14 -1.84 2.51 -1.28
H15 0.65 2.51 -1.47
H16 3.64 0.42 1.25
C17 -1.29 -0.83 -1.63
H18 -1.86 -1.74 -1.66
H19 2.64 1.10 -2.51
O20 -3.98 1.45 -1.28
C21 3.18 -0.11 0.40
H22 3.89 -0.81 -0.05
O23 -3.96 -0.71 -1.20
C24 -1.03 -0.46 2.75
C25 0.09 -0.81 -1.74
H26 -0.76 -0.01 3.70
H27 0.49 -1.94 2.58
C28 0.80 0.38 -1.68
H29 0.63 -1.75 -1.85
C30 1.15 -0.17 1.59
C31 -2.30 -0.36 2.33
H32 2.69 -0.58 -1.95

SMILES: C=CCCOCOCc1ccc([N+](=O)[O-])cc1


atom x y z
H1 0.88 0.17 -2.88
H2 -2.87 1.88 0.65
C3 0.17 1.76 2.33
H4 -1.88 3.26 1.39
H5 1.07 1.52 1.76
H6 0.16 2.83 2.52
C7 -0.16 -0.67 0.32
C8 -1.99 2.21 1.19
C9 -1.21 -0.14 1.30
H10 0.25 1.23 3.28
H11 0.84 -0.54 0.73
H12 -2.20 -0.34 0.91
H13 0.25 -2.31 -2.67
H14 1.90 -0.01 -1.45
H15 -1.10 -0.70 2.23
C16 1.10 -1.84 -2.19
H17 2.21 -3.63 -2.09
C18 -1.07 1.33 1.59
C19 -0.18 0.03 -1.03
H20 -0.30 -1.74 0.17
Br21 -1.88 -0.33 -1.95
H22 3.03 -2.12 -1.40
C23 0.99 -0.37 -1.94
H24 -0.19 1.10 -0.90
C25 2.17 -2.57 -1.87

SMILES: C=CC[C@@H](Br)CCC(=C)C


atom x y z
C1 0.00 -0.39 -1.02
H2 -0.55 1.72 -1.04
H3 -0.02 -0.85 2.25
C4 0.03 -0.38 1.28
H5 0.64 -0.66 -1.87
H6 -1.04 -0.61 -1.26
Cl7 -0.38 -2.74 0.18
H8 -0.26 1.71 1.63
N9 0.40 -1.18 0.17
C10 -0.11 0.90 0.94
H11 1.15 1.43 -0.71
C12 0.14 1.05 -0.54

SMILES: ClN1C=CCC1